**Computed enthalpies of isomers (gas phase, 298.15 K, from a machine-learned potential, ±1.2 kJ/mol)**

C13H17N

isomer: enthalpy above the lowest of these (kJ/mol)
- C=C(C)/C(CCc1ccccc1)=N\C: 9
- C=C(C)/C(CCc1ccccc1)=N/C: 0

C18H21NOS

- C(=C/[C@H]1CC[C@H](OCc2ccccc2)S1)/Cc1cc[nH]c1: 2
- C(=C\[C@H]1CC[C@H](OCc2ccccc2)S1)/Cc1cc[nH]c1: 0
- C(=C\[C@H]1CC[C@@H](OCc2ccccc2)S1)/Cc1cc[nH]c1: 0
- C(=C/[C@H]1CC[C@@H](OCc2ccccc2)S1)/Cc1cc[nH]c1: 0